Calculated enthalpies of isomers of C12H19N2OP (isolated molecules, 298.15 K, machine-learned potential, ±1.1 kJ/mol):

isomer	relative enthalpy (kJ/mol)
Cc1ccc(/C(=C/P(C)C)CN)nc1CO	0
Cc1ccc(/C(=C\P(C)C)CN)nc1CO	0